## Geometry, calculated (isolated molecules, Å, at the energy minimum)

25
C9H12N2O2
C -1.6714 -1.1239 0.5276
N -2.2083 1.1741 0.9605
O -3.1294 1.0034 0.1669
H 1.8359 2.4890 -1.4398
C -1.1912 -1.0095 -0.9237
O -1.8947 2.2422 1.4715
H -1.2408 -2.0074 -1.3631
N -1.4903 0.0826 1.3227
H -0.4441 1.5431 -1.4262
H 1.1690 -2.3362 -0.6184
C 1.6939 1.4333 -1.2570
H -0.5604 0.8208 3.0406
C 2.7916 0.6109 -1.0295
H -1.8808 -0.3718 -1.4727
C -0.2928 0.3414 2.1039
H -2.7235 -1.3979 0.5502
C 2.5988 -0.7479 -0.8007
H 3.4486 -1.3947 -0.6333
H 0.1683 -0.6210 2.3020
C 0.2042 -0.4597 -1.0150
C 0.4092 0.8991 -1.2511
H -1.1048 -1.8919 1.0508
H 3.7904 1.0235 -1.0369
C 1.3132 -1.2768 -0.7932
H 0.4094 0.9754 1.5640
SMILES: CN(CCc1ccccc1)[N+](=O)[O-]

23
C10H11NO
H 0.2588 0.4043 -1.6150
C 1.9436 -1.7113 0.0791
H -1.3194 -2.6021 1.9294
H 1.9492 0.5456 -1.1853
H 1.3702 1.8330 0.8809
C 0.9443 0.4520 -0.7692
C 0.6817 -3.2271 1.4629
H -3.9733 3.6661 -1.8650
C -0.3109 -1.1697 0.6963
H -1.4725 1.5766 -1.7337
C -0.3924 2.4789 -0.0141
H -0.4868 3.3038 0.6796
N -2.4007 3.2350 -0.9693
C 0.8626 -0.8360 0.0185
H 0.6117 -4.1502 2.0204
C -1.4557 2.3699 -0.9927
H -1.1532 -0.4899 0.6677
C 1.8559 -2.9009 0.7966
O -3.3305 2.9628 -1.9777
C -0.4034 -2.3570 1.4107
H 2.8602 -1.4622 -0.4402
H 2.7039 -3.5701 0.8340
C 0.6568 1.6488 0.0862
SMILES: O/N=C/C=C\Cc1ccccc1

26
C7H10N8S
N 1.1459 0.8433 -0.1977
N -0.8934 0.7692 -2.0269
N -2.5697 0.5696 -3.2442
C 0.6483 -0.0501 0.6719
C -2.8064 -1.7884 0.0447
N -1.4190 1.1954 -3.1429
H -3.1876 0.7151 -4.0249
C -1.6243 -0.8641 -0.2352
H -3.7138 -1.1829 0.0450
H -2.9128 -2.4652 -0.8043
N 2.3400 1.3083 0.2263
N 1.4962 -0.1982 1.6902
C 2.5030 0.6481 1.3683
C -1.7685 -0.1199 -1.4831
C 4.8031 2.0484 1.4521
H 5.0464 1.6612 0.4674
H 5.7148 2.2422 2.0116
H -1.9950 -3.2060 1.2782
H 0.7154 1.1430 -1.0638
S 3.8900 0.8251 2.4051
H 4.2261 2.9630 1.3536
C -0.5939 -0.7979 0.6278
H -0.6689 -1.4301 1.5022
N -2.8486 -0.2569 -2.2558
H -2.7423 -1.9954 2.0799
N -2.7851 -2.5767 1.2546
SMILES: CSc1n[nH]c(/C=C(/CN)c2nn[nH]n2)n1

34
C12H18O4
C 1.4263 -0.2463 1.5256
H -1.2178 0.4191 -0.8410
H -2.5046 1.5429 -1.3211
H -0.1832 2.2684 0.5241
H -0.3584 -0.0566 2.6845
O -0.1035 2.7877 -1.4797
C 2.0263 -0.8321 0.4105
C -0.6338 -1.4254 1.0560
C -3.4313 0.0969 0.6163
H -2.2602 -2.7837 1.3496
C -2.0822 -1.7090 1.3432
H 3.3638 -0.7203 -1.8943
H 1.5668 2.3267 -2.5111
C -0.8472 2.4847 -0.3190
H -0.5766 -2.7084 -0.6557
C 1.3057 -1.7296 -0.3735
H -3.9314 0.1185 1.5871
O -2.9514 -1.1866 0.3385
H 2.0060 0.4443 2.1217
C -0.0153 -2.0194 -0.0374
H 4.9123 -0.5479 -1.0389
O -2.4401 1.0753 0.6945
C 1.0439 1.9776 -1.6247
H -4.1350 0.3176 -0.1895
H -2.3606 -1.3059 2.3208
H 1.7507 -2.2028 -1.2352
C 3.9217 -0.9877 -0.9949
C 0.1090 -0.5393 1.8363
H 1.7022 2.0706 -0.7557
C -1.7762 1.3070 -0.5385
H 4.0082 -2.0736 -0.9327
O 3.3091 -0.4539 0.1627
H -1.4337 3.3694 -0.0770
H 0.7906 0.9218 -1.7517
SMILES: COCCOCOCc1ccc(OC)cc1

24
C9H14O
H 1.8367 -2.8317 -1.2278
C 0.1150 3.4204 3.4029
C 0.0259 -0.7789 -1.0463
H 0.4693 1.7608 -0.2564
C 1.0420 -2.8491 -1.9722
H -1.0636 -1.7338 -3.3762
C 0.0103 1.5928 1.7880
C 0.1475 1.0995 0.5422
C -0.2329 -2.2015 -1.4337
H -0.5503 -2.7440 -0.5392
H -2.2724 -1.8467 -2.0960
H 1.3948 -2.3123 -2.8546
H 0.5932 3.6484 1.3710
H -0.3121 0.9262 2.5820
H -0.2092 2.7835 4.2134
H 0.6271 5.2224 3.0814
H 0.8604 -3.8847 -2.2608
H 0.3508 -0.1156 -1.8454
C -0.1109 -0.2806 0.1910
O 0.3364 4.6916 3.8273
H -0.4351 -0.9389 0.9922
H -1.5410 -3.3152 -2.7585
C -1.3481 -2.2801 -2.4750
C 0.2660 2.9677 2.1510
SMILES: CC(C)/C=C/C=C/C=C/O

24
C9H14O
C 2.0572 -1.9841 -1.3524
H 3.8848 -2.5230 -2.2916
H -3.8465 1.7223 0.7069
H -1.1195 0.7664 3.0839
C -1.8318 0.9903 1.0425
H 3.3385 -0.2706 -1.5855
H -0.0522 2.1581 0.4700
C 0.2636 0.1648 -0.0898
O 2.7300 -4.1697 -2.1009
H -2.8904 1.5513 -0.7714
H -1.5347 2.4214 2.6387
C -1.8250 1.3757 2.5212
H 1.9643 1.3822 -0.6159
H -2.8163 1.2522 2.9577
H -2.5814 2.8922 0.3322
C 2.9210 -2.8386 -1.9179
H 1.1044 -2.3582 -0.9956
H -0.1552 -0.8357 -0.1061
C 1.5845 0.3680 -0.6521
C -2.8503 1.8357 0.2789
H 1.8673 -4.4122 -1.7542
H -2.1166 -0.0620 0.9572
C -0.4663 1.1518 0.4505
C 2.3706 -0.5783 -1.2065
SMILES: CC(C)/C=C/C=C\C=C\O